Computed tautomeric equilibria (gas phase, 298.15 K, ±0.4 kcal/mol)

tautomer A,tautomer B,ΔH (A to B) (kcal/mol),ΔG (A to B) (kcal/mol),B at equilibrium (%)
CNC(=O)NC[N+](=O)[O-],CNC(=O)NC=[N+]([O-])O,10.3,9.9,<1
CNC(=O)NC[N+](=O)[O-],CN=C(O)NC=[N+]([O-])O,27.6,27.5,<1
CNC(=O)NC[N+](=O)[O-],CNC(O)=NC=[N+]([O-])O,16.6,17.2,<1
CNC(=O)NC[N+](=O)[O-],CN=C(O)NC[N+](=O)[O-],16.4,16.8,<1
CCC1SC1NC(C)=O,CCC1SC1N=C(C)O,10.1,11.1,<1
CCC1SC1NC(C)=O,C=C(O)NC1SC1CC,22.9,24.0,<1
O=C(O)CC(=O)CCO,O=C(O)CC(O)=CCO,10.2,10.2,<1
O=C(O)CC(=O)CCO,O=C(O)C=C(O)CCO,-1.6,-0.4,66
O=C(O)CC(=O)CCO,OCC=C(O)C=C(O)O,24.3,25.3,<1
O=C(O)CC(=O)CCO,O=C(C=C(O)O)CCO,4.4,5.8,<1
CC(C)(C)C1CCC1=O,CC(C)(C)C1=C(O)CC1,13.6,13.8,<1
CC(C)(C)C1CCC1=O,CC(C)(C)C1CC=C1O,15.0,15.4,<1